Computed vibrations (gas phase, harmonic):

NCN1CCN(N)CC1, C5H14N4:

Frequencies (harmonic, cm-1): 83, 132, 210, 248, 257, 302, 326, 356, 385, 398, 448, 501, 529, 632, 792, 811, 870, 875, 923, 948, 982, 1035, 1053, 1090, 1132, 1136, 1154, 1174, 1182, 1222, 1226, 1279, 1282, 1314, 1332, 1358, 1365, 1389, 1391, 1407, 1424, 1441, 1488, 1492, 1499, 1506, 1513, 1664, 1669, 2929, 2933, 2941, 2950, 2958, 3073, 3076, 3079, 3087, 3112, 3376, 3517, 3552, 3608
Zero-point energy: 552.8 kJ/mol
Entropy at 298.15 K (vibrations below 60 cm^-1 counted as 60): 384.7 J/(mol K)
Rotational constants (GHz): 4.113, 0.932, 0.808

CO[C@@H]1N[C@@H]2[C@@H]1C[C@H](OCC=O)C[C@H]2O, C10H17NO4:

Frequencies (harmonic, cm-1): 44, 61, 85, 98, 123, 134, 157, 169, 209, 226, 253, 304, 307, 311, 331, 367, 406, 438, 483, 505, 539, 612, 666, 702, 743, 771, 816, 840, 872, 887, 902, 928, 971, 983, 1024, 1045, 1064, 1083, 1092, 1116, 1118, 1141, 1160, 1183, 1187, 1187, 1207, 1216, 1226, 1250, 1256, 1283, 1300, 1307, 1337, 1344, 1354, 1365, 1371, 1376, 1398, 1402, 1412, 1418, 1427, 1450, 1459, 1481, 1484, 1496, 1500, 1518, 1801, 2900, 2980, 2993, 3004, 3010, 3029, 3036, 3038, 3044, 3052, 3064, 3089, 3100, 3112, 3143, 3524, 3840
Zero-point energy: 718.0 kJ/mol
Entropy at 298.15 K (vibrations below 60 cm^-1 counted as 60): 507.2 J/(mol K)
Rotational constants (GHz): 0.686, 0.519, 0.345

C#C[C@@H]1CCCC[C@@H]1CN, C9H15N:

Frequencies (harmonic, cm-1): 73, 118, 138, 166, 217, 250, 256, 322, 347, 392, 416, 477, 516, 595, 630, 640, 646, 767, 816, 859, 864, 889, 907, 940, 980, 997, 1053, 1063, 1075, 1108, 1124, 1151, 1160, 1187, 1230, 1262, 1285, 1311, 1320, 1341, 1358, 1368, 1381, 1391, 1398, 1408, 1431, 1487, 1490, 1495, 1505, 1510, 1666, 2161, 2995, 3018, 3019, 3026, 3030, 3033, 3052, 3066, 3075, 3077, 3083, 3089, 3462, 3502, 3585
Zero-point energy: 592.4 kJ/mol
Entropy at 298.15 K (vibrations below 60 cm^-1 counted as 60): 409.0 J/(mol K)
Rotational constants (GHz): 1.760, 1.126, 0.887

C/N=C(/CCl)CN(C)C, C6H13ClN2:

Frequencies (harmonic, cm-1): 21, 52, 72, 82, 169, 179, 262, 271, 281, 304, 366, 404, 412, 449, 553, 609, 743, 821, 879, 932, 992, 1058, 1067, 1071, 1093, 1123, 1146, 1173, 1204, 1212, 1274, 1300, 1309, 1332, 1391, 1433, 1444, 1464, 1470, 1488, 1492, 1497, 1506, 1507, 1518, 1526, 1720, 2938, 2946, 2983, 3025, 3075, 3077, 3081, 3094, 3107, 3124, 3130, 3135, 3187
Zero-point energy: 499.9 kJ/mol
Entropy at 298.15 K (vibrations below 60 cm^-1 counted as 60): 440.2 J/(mol K)
Rotational constants (GHz): 1.378, 1.060, 0.695

CO[C@@H]1C[C@H]1NO, C4H9NO2:

Frequencies (harmonic, cm-1): 90, 132, 152, 190, 274, 306, 350, 419, 472, 544, 817, 831, 887, 950, 1000, 1033, 1062, 1087, 1116, 1136, 1169, 1189, 1195, 1236, 1263, 1328, 1368, 1426, 1467, 1482, 1500, 1514, 1518, 3008, 3070, 3124, 3134, 3146, 3159, 3257, 3491, 3838
Zero-point energy: 357.3 kJ/mol
Entropy at 298.15 K (vibrations below 60 cm^-1 counted as 60): 363.1 J/(mol K)
Rotational constants (GHz): 4.058, 1.895, 1.387

O=C(Nc1cccc2c1NCC2)[C@@H]1C[C@H]2CCCC[C@H]21, C17H22N2O:

Frequencies (harmonic, cm-1): 10, 28, 49, 83, 124, 135, 152, 166, 198, 214, 236, 275, 296, 312, 320, 349, 381, 432, 456, 472, 513, 526, 548, 551, 590, 610, 617, 630, 705, 721, 729, 766, 781, 800, 804, 817, 852, 872, 878, 906, 910, 929, 936, 950, 962, 963, 968, 998, 1007, 1021, 1045, 1068, 1071, 1082, 1087, 1095, 1105, 1120, 1155, 1175, 1176, 1195, 1198, 1223, 1228, 1235, 1243, 1246, 1259, 1271, 1274, 1292, 1304, 1316, 1320, 1347, 1356, 1358, 1372, 1374, 1384, 1393, 1398, 1419, 1469, 1483, 1485, 1489, 1492, 1494, 1496, 1507, 1519, 1531, 1556, 1648, 1666, 1727, 3010, 3012, 3014, 3018, 3022, 3038, 3056, 3061, 3061, 3066, 3073, 3077, 3077, 3082, 3107, 3113, 3131, 3171, 3184, 3207, 3503, 3631
Zero-point energy: 963.0 kJ/mol
Entropy at 298.15 K (vibrations below 60 cm^-1 counted as 60): 545.3 J/(mol K)
Rotational constants (GHz): 0.829, 0.159, 0.150